## Isomers, computed (isolated molecules, 298.15 K)

### C5H7BrO2 (±0.8 kJ/mol)

| isomer | ΔH relative to the lowest isomer listed (kJ/mol) |
| --- | --- |
| O=C(/C=C\CO)CBr | 5 |
| O=C(/C=C/CO)CBr | 0 |

### C12H17NO (±1 kJ/mol)

| isomer | ΔH relative to the lowest isomer listed (kJ/mol) |
| --- | --- |
| COc1cccc(/C=C\CN(C)C)c1 | 5 |
| COc1cccc(/C=C/CN(C)C)c1 | 0 |

### C3H2ClN3OS (±0.8 kJ/mol)

| isomer | ΔH relative to the lowest isomer listed (kJ/mol) |
| --- | --- |
| O/N=C/c1nc(Cl)ns1 | 5 |
| O/N=C\c1nc(Cl)ns1 | 0 |

### C8H16O2SSi (±2 kJ/mol)

| isomer | ΔH relative to the lowest isomer listed (kJ/mol) |
| --- | --- |
| C=C[C@@H]([SiH3])C[C@H](C=C)S(C)(=O)=O | 224 |
| CS/C=C/C(=O)OC[Si](C)(C)C | 0 |

### C13H24N4O5S2 (±1.4 kJ/mol)

| isomer | ΔH relative to the lowest isomer listed (kJ/mol) |
| --- | --- |
| NN[C@@H]1C[C@@H](O[C@@H]2C[C@@H]3C[C@@H](S(N)(=O)=O)O[C@H]3C2)CS[C@@H]1/C=N\O | 54 |
| NN[C@@H]1C[C@@H](O[C@@H]2C[C@@H]3C[C@H](S(N)(=O)=O)O[C@H]3C2)CS[C@@H]1/C=N/O | 50 |
| NN[C@@H]1C[C@@H](O[C@@H]2C[C@H]3C[C@@H](S(N)(=O)=O)O[C@H]3C2)CS[C@H]1/C=N/O | 4 |
| NN[C@@H]1C[C@@H](O[C@@H]2C[C@@H]3C[C@@H](S(N)(=O)=O)O[C@@H]3C2)CS[C@H]1/C=N/O | 0 |

### C9H9NO2 (±0.9 kJ/mol)

| isomer | ΔH relative to the lowest isomer listed (kJ/mol) |
| --- | --- |
| c1cnc([C@@H]2CO2)c([C@H]2CO2)c1 | 1 |
| c1cnc([C@@H]2CO2)c([C@@H]2CO2)c1 | 0 |

### C6H6F4O2 (±0.9 kJ/mol)

| isomer | ΔH relative to the lowest isomer listed (kJ/mol) |
| --- | --- |
| O=C1OC[C@@H](CF)[C@H]1C(F)(F)F | 7 |
| O=C1OC[C@@H](CF)[C@@H]1C(F)(F)F | 0 |

### C9H15Cl (±0.8 kJ/mol)

| isomer | ΔH relative to the lowest isomer listed (kJ/mol) |
| --- | --- |
| CC(C)[C@@H]1C[C@@H]1/C=C\CCl | 5 |
| CC(C)[C@@H]1C[C@H]1/C=C/CCl | 0 |
| CC(C)[C@@H]1C[C@H]1/C=C\CCl | 0 |
| CC(C)[C@@H]1C[C@@H]1/C=C/CCl | 0 |